Enthalpies of homolysis, calculated (isolated molecules, 298.15 K, from a machine-learned potential, ±0.02 eV):

CC(O)(C#N)C1CCC1

| bond | radicals formed | enthalpy of homolysis (eV) |
| --- | --- | --- |
| C-C | C[C](O)C1CCC1 + [C]#N | 4.947 |
| O-H | CC([O])(C#N)C1CCC1 + [H] | 4.661 |
| C-H | [CH2]C(O)(C#N)C1CCC1 + [H] | 4.513 |
| C-H | CC(O)(C#N)C1C[CH]C1 + [H] | 4.382 |
| C-H | CC(O)(C#N)[C]1CCC1 + [H] | 4.362 |
| C-H | CC(O)(C#N)C1[CH]CC1 + [H] | 4.345 |
| C-O | C[C](C#N)C1CCC1 + [OH] | 3.705 |
| C-C | C[C](O)C#N + [CH]1CCC1 | 3.451 |
| C-C | [CH3] + N#C[C](O)C1CCC1 | 3.392 |

CC(O)(C#N)C1CO1

| bond | radicals formed | enthalpy of homolysis (eV) |
| --- | --- | --- |
| O-H | CC([O])(C#N)C1CO1 + [H] | 4.769 |
| C-C | C[C](O)C1CO1 + [C]#N | 4.746 |
| C-H | CC(O)(C#N)C1[CH]O1 + [H] | 4.565 |
| C-H | CC(O)(C#N)[C]1CO1 + [H] | 4.561 |
| C-H | [CH2]C(O)(C#N)C1CO1 + [H] | 4.528 |
| C-O | C[C](C#N)C1CO1 + [OH] | 3.678 |
| C-C | C[C](O)C#N + [CH]1CO1 | 3.630 |
| C-C | [CH3] + N#C[C](O)C1CO1 | 3.372 |

CC(O)(C#N)C=O

| bond | radicals formed | enthalpy of homolysis (eV) |
| --- | --- | --- |
| O-H | CC([O])(C#N)C=O + [H] | 4.751 |
| C-H | [CH2]C(O)(C#N)C=O + [H] | 4.490 |
| C-H | CC(O)([C]=O)C#N + [H] | 4.022 |
| C-C | C[C](O)C=O + [C]#N | 3.968 |
| C-O | C[C](C#N)C=O + [OH] | 3.428 |
| C-C | C[C](O)C#N + [CH]=O | 2.959 |
| C-C | [CH3] + N#C[C](O)C=O | 2.954 |

CC(O)(C#N)CC#N

| bond | radicals formed | enthalpy of homolysis (eV) |
| --- | --- | --- |
| C-C | [CH2]C(C)(O)C#N + [C]#N | 5.200 |
| C-C | C[C](O)CC#N + [C]#N | 4.803 |
| O-H | CC([O])(C#N)CC#N + [H] | 4.760 |
| C-H | [CH2]C(O)(C#N)CC#N + [H] | 4.519 |
| C-H | CC(O)(C#N)[CH]C#N + [H] | 4.166 |
| C-O | C[C](C#N)CC#N + [OH] | 3.734 |
| C-C | [CH3] + N#CC[C](O)C#N | 3.502 |
| C-C | C[C](O)C#N + [CH2]C#N | 2.958 |